## Reaction thermochemistry, calculated (isolated molecules, 298.15 K, ±0.03 eV)

reaction: type, reaction enthalpy (eV), ΔG (eV), log10 K
O=c1cc(C(O)O)oc2ccccc12 ⇌ O=Cc1cc(=O)c2ccccc2o1 + O (water): reverse of the hydration of the carbonyl group, 0.283, -0.206, 3.5
O=c1cc(CO)oc2ccccc12 ⇌ O=Cc1cc(=O)c2ccccc2o1 + [H][H] (hydrogen): reverse of the hydrogenation of the C=O bond, 0.834, 0.466, -7.9
C=CC(Cl)NC=CCC + Cl (hydrogen chloride) ⇌ C=CCNC=CCC + ClCl (chlorine): reverse of the chlorination of a saturated carbon, 1.439, 1.407, -23.8
CCC=CNCC(C)Cl ⇌ C=CCNC=CCC + Cl (hydrogen chloride): reverse of the addition of hydrogen chloride to the C=C bond, 0.794, 0.302, -5.1